Computed conformers of C=CCc1ccc(C2CCC2)s1 (gas phase, atoms numbered as in the SMILES, hydrogens last, ±0.004 eV)

conformer,shape,ΔE (eV)
1,C1-C2-C3-C4 -4°; C2-C3-C4-C5 92°; C6-C7-C8-C9 125°,0.000
2,C1-C2-C3-C4 -118°; C2-C3-C4-C5 29°; C6-C7-C8-C9 -128°,0.005
3,C1-C2-C3-C4 -4°; C2-C3-C4-C5 97°; C6-C7-C8-C9 -7°,0.019
4,C1-C2-C3-C4 -120°; C2-C3-C4-C5 79°; C6-C7-C8-C9 -127°,0.024
5,C1-C2-C3-C4 3°; C2-C3-C4-C5 -92°; C6-C7-C8-C9 53°,0.031